**Computed geometry (gas phase, Å, at the energy minimum)**

24
C9H10N2O3
C -1.974 -0.893 0.479
H 0.685 -0.883 0.961
C -1.453 1.503 -0.112
H -2.506 1.659 -0.310
C 0.798 2.357 -0.035
H -0.909 3.515 -0.617
H 4.183 -0.449 0.597
O -0.003 -2.145 -1.939
O -0.209 -3.113 -0.010
H -2.184 -1.263 -1.663
C -1.015 0.257 0.330
H -1.726 -1.494 1.354
C 0.344 0.072 0.584
H 1.516 3.154 -0.158
C -1.978 -1.803 -0.745
O 3.445 1.886 0.862
C 1.251 1.110 0.387
N 3.185 -0.341 0.558
C -0.554 2.550 -0.285
H -2.991 -0.522 0.607
H 2.659 -1.049 0.078
C 2.721 0.940 0.619
N -0.623 -2.410 -0.922
H -2.662 -2.638 -0.618

Structure: NC(=O)c1cccc(CC[N+](=O)[O-])c1

16
C5H8BrFO
H 0.202 3.283 0.538
C 0.443 1.198 -0.149
H 0.607 -0.333 1.319
H -1.715 -0.558 -0.638
Br -1.646 -2.126 1.261
O -0.923 1.525 0.141
C 0.354 -1.276 -0.604
H 0.753 1.513 -1.141
F -1.539 -2.391 -1.422
H 0.833 -2.227 -0.369
C 0.902 -0.163 0.283
H 0.199 2.021 1.874
H 1.993 -0.188 0.244
C -1.139 -1.466 -0.499
C 0.113 2.242 0.818
H 0.562 -1.054 -1.654

Structure: F[C@@H](Br)CC[C@@H]1CO1

49
C16H30N2S
C -0.843 4.865 -1.722
C -2.733 1.632 -0.310
H 0.343 -5.886 -1.810
C -0.199 3.969 -2.771
C 1.659 -3.020 0.726
C 0.940 -5.058 -1.432
H 1.635 -5.453 -0.682
C 2.336 -1.710 1.114
C 0.313 -0.420 0.306
C 0.739 -2.812 -0.478
N -1.338 1.258 -0.464
H -0.070 -1.564 2.711
C 0.635 -0.731 2.766
H -0.364 5.837 -1.642
C -0.295 -1.754 -0.130
C -0.482 2.298 -0.966
C -0.675 2.561 -2.460
H 0.828 0.000 -0.565
H -1.733 2.469 -2.706
H -1.903 5.012 -1.931
H 0.546 1.991 -0.784
H 1.938 0.340 1.480
S -0.632 3.984 -0.148
N 0.054 -4.009 -0.952
C -0.818 0.549 0.712
H -3.088 2.140 -1.203
H 1.059 -3.403 1.559
H -0.956 -1.586 -0.982
H -2.907 2.302 0.540
C -0.111 0.571 3.123
H 1.350 -0.986 3.551
H -0.471 4.277 -3.781
H 2.999 -1.862 1.968
H -1.655 -0.065 1.062
C 1.353 -0.584 1.427
H -1.050 0.330 3.624
H 0.479 2.018 1.618
H -3.325 0.728 -0.178
H -0.142 1.798 -3.028
H -0.919 -2.149 0.681
H 2.419 -3.772 0.507
H 0.478 1.154 3.832
C -0.404 1.434 1.888
H 1.347 -2.449 -1.316
H 1.529 -4.668 -2.262
H -1.191 2.154 2.116
H -0.533 -4.369 -0.210
H 0.887 4.029 -2.678
H 2.971 -1.395 0.279

Structure: CN[C@@H]1CC[C@@H]2CCC[C@@H](N(C)[C@H]3CCCS3)[C@@H]2C1